# Bonds broken and formed (calculated, gas phase, 298.15 K, bond dissociation enthalpies in kcal/mol, ±0.6 kcal/mol)

CC(C)c1ccc2c(O)c[nH]c2c1 + OO → CC(O)c1ccc2c(O)c[nH]c2c1 + CO
Broken: C-C in CC(C)c1ccc2c(O)c[nH]c2c1 75.7, O-O in OO 50.1
Formed: C-O in CC(O)c1ccc2c(O)c[nH]c2c1 83.1, C-O in CO 91.8
ΔH = 125.8 - 174.9 = -49.1 kcal/mol

CC(=O)OCC(N)(O)[SiH3] + C → COC(C)=O + CC(N)(O)[SiH3]
Broken: O-C in CC(=O)OCC(N)(O)[SiH3] 88.2, C-H in C 104.7
Formed: O-C in COC(C)=O 87.2, C-H in CC(N)(O)[SiH3] 100.0
ΔH = 192.9 - 187.2 = 5.7 kcal/mol